Bonds broken and formed (calculated, isolated molecules, 298.15 K, bond dissociation enthalpies in kcal/mol, machine-learned potential, ±0.5 kcal/mol)

O=CC1CC=CCC1 + CCl -> C + O=CC1CC=CC(Cl)C1; broken H-C in O=CC1CC=CCC1 84.3, C-Cl in CCl 83.6; formed H-C in C 104.7, C-Cl in O=CC1CC=CC(Cl)C1 70.2; ΔH 167.9 - 174.9 = -7.0 kcal/mol

OCC1CC=CCC1 + ClCl -> Cl + OC(Cl)C1CC=CCC1; broken H-C in OCC1CC=CCC1 95.4, Cl-Cl in ClCl 57.8; formed H-Cl in Cl 103.0, C-Cl in OC(Cl)C1CC=CCC1 85.1; ΔH 153.2 - 188.1 = -34.9 kcal/mol

OCC1CCC=CC1F + Cl -> OCCl + FC1C=CCCC1; broken C-C in OCC1CCC=CC1F 86.9, Cl-H in Cl 103.0; formed C-Cl in OCCl 83.2, C-H in FC1C=CCCC1 99.9; ΔH 189.9 - 183.1 = 6.8 kcal/mol

OCCC1CC=CCC1 + N -> NC(O)CC1CC=CCC1 + [H][H]; broken C-H in OCCC1CC=CCC1 94.7, N-H in N 107.2; formed C-N in NC(O)CC1CC=CCC1 88.2, H-H in [H][H] 104.1; ΔH 201.9 - 192.3 = 9.6 kcal/mol